Conformers, computed (gas phase, atoms numbered as in the SMILES, hydrogens last, from a machine-learned potential, ±0.1 kcal/mol):

CS(=O)(=O)[C@@H]1CC[C@@H]([C@H]2CO2)C1=O

conformer: shape | energy above the lowest (kcal/mol)
1: C1-S2-C5-C6 -175°; C7-C8-C9-C10 -40° | 0.00
2: C1-S2-C5-C6 -176°; C7-C8-C9-C10 -28° | 0.12
3: C1-S2-C5-C6 -176°; C7-C8-C9-C10 -147° | 0.53
4: C1-S2-C5-C6 -178°; C7-C8-C9-C10 97° | 2.85

CS(=O)(=O)[C@@H]1CC[C@H]([C@@H]2CO2)C1=O

1: C1-S2-C5-C6 -175°; C7-C8-C9-C10 152° | 0.00
2: C1-S2-C5-C6 177°; C7-C8-C9-C10 30° | 1.52
3: C1-S2-C5-C6 -174°; C7-C8-C9-C10 -104° | 2.41

CS(=O)(=O)[C@@H]1CC[C@H]([C@H]2CO2)C1=O

1: C1-S2-C5-C6 -176°; C7-C8-C9-C10 -39° | 0.00
2: C1-S2-C5-C6 -176°; C7-C8-C9-C10 -21° | 0.89
3: C1-S2-C5-C6 -176°; C7-C8-C9-C10 85° | 1.07
4: C1-S2-C5-C6 152°; C7-C8-C9-C10 -154° | 1.78

C[C@@H](CN)N(C)C

1: C1-C2-C3-N4 -173°; C2-C3-N4-H14 -170°; C1-C2-N5-C6 -50° | 0.00
2: C1-C2-C3-N4 -177°; C2-C3-N4-H14 -43°; C1-C2-N5-C6 -51° | 0.18
3: C1-C2-C3-N4 67°; C2-C3-N4-H14 -72°; C1-C2-N5-C6 175° | 0.84
4: C1-C2-C3-N4 -69°; C2-C3-N4-H14 171°; C1-C2-N5-C6 68° | 1.81
5: C1-C2-C3-N4 -63°; C2-C3-N4-H14 -55°; C1-C2-N5-C6 73° | 2.12